**Reaction enthalpies from bond strengths, computed (isolated molecules, 298.15 K, bond dissociation enthalpies in kJ/mol, machine-learned potential, ±2 kJ/mol)**

O=C(O)c1cc(Cl)nc(Br)c1 + [H][H] (hydrogen) -> O (water) + O=Cc1cc(Cl)nc(Br)c1
Broken: O-C in O=C(O)c1cc(Cl)nc(Br)c1 463.2, H-H in [H][H] (hydrogen) 435.4
Formed: O-H in O (water) 496.4, C-H in O=Cc1cc(Cl)nc(Br)c1 384.1
ΔH = 898.6 - 880.5 = 18.1 kJ/mol

COC(=O)C1CCN(N(C)C)C1 + CCl (chloromethane) -> COC(C)=O (methyl acetate) + CN(C)N1CCC(Cl)C1
Broken: C-C in COC(=O)C1CCN(N(C)C)C1 382.8, C-Cl in CCl (chloromethane) 349.7
Formed: C-C in COC(C)=O (methyl acetate) 395.3, C-Cl in CN(C)N1CCC(Cl)C1 347.3
ΔH = 732.5 - 742.6 = -10.1 kJ/mol